Bond lengths and angles (computed, gas phase, atoms numbered as in the SMILES, hydrogens last)

CN(C)[C@H](N)[C@@H]1C[C@@H](NCn2cccc2)CCS1:

bond: length (Å)
C1-N2: 1.455
N2-C3: 1.455
N2-C4: 1.458
C4-N5: 1.465
C4-C6: 1.531
C6-C7: 1.517
C7-C8: 1.528
C8-N9: 1.466
N9-C10: 1.444
C10-N11: 1.455
N11:C12: 1.370
C12:C13: 1.374
C13:C14: 1.420
C14:C15: 1.375
C8-C16: 1.533
C16-C17: 1.520
C17-S18: 1.818
S18-C6: 1.830
C15:N11: 1.370

angle: value (degrees)
C1-N2-C3: 109.8
C1-N2-C4: 113.4
C3-N2-C4: 110.8
N2-C4-N5: 112.4
N2-C4-C6: 110.2
N5-C4-C6: 113.5
C4-C6-C7: 113.0
C4-C6-S18: 107.8
C7-C6-S18: 109.8
C6-C7-C8: 112.1
C7-C8-N9: 109.9
C7-C8-C16: 111.9
N9-C8-C16: 107.8
C8-N9-C10: 115.6

C=CC/C(O)=C\c1ccccc1:

bond: length (Å)
C1=C2: 1.332
C2-C3: 1.502
C3-C4: 1.496
C4-O5: 1.369
C4=C6: 1.341
C6-C7: 1.470
C7:C8: 1.399
C8:C9: 1.391
C9:C10: 1.390
C10:C11: 1.391
C11:C12: 1.389
C12:C7: 1.399

angle: value (degrees)
C1-C2-C3: 123.8
C2-C3-C4: 112.6
C3-C4-O5: 110.1
C3-C4-C6: 127.6
O5-C4-C6: 122.3
C4-C6-C7: 126.5
C6-C7-C8: 122.5
C6-C7-C12: 119.2
C8-C7-C12: 118.3
C7-C8-C9: 120.7
C8-C9-C10: 120.4
C9-C10-C11: 119.4
C10-C11-C12: 120.1
C11-C12-C7: 121.0

C[Si](C)(C)[C@H]1Cc2scc(B(O)O)c2CN1:

bond: length (Å)
C1-Si2: 1.871
Si2-C3: 1.871
Si2-C4: 1.864
Si2-C5: 1.889
C5-C6: 1.537
C6-C7: 1.498
C7:S8: 1.722
S8:C9: 1.707
C9:C10: 1.373
C10-B11: 1.550
B11-O12: 1.370
B11-O13: 1.370
C10:C14: 1.439
C14-C15: 1.507
C15-N16: 1.462
N16-C5: 1.469
C14:C7: 1.366

angle: value (degrees)
C1-Si2-C3: 109.6
C1-Si2-C4: 110.1
C1-Si2-C5: 108.6
C3-Si2-C4: 110.4
C3-Si2-C5: 109.2
C4-Si2-C5: 108.9
Si2-C5-C6: 114.2
Si2-C5-N16: 108.5
C6-C5-N16: 112.7
C5-C6-C7: 109.1
C6-C7-S8: 123.6
C6-C7-C14: 125.0
S8-C7-C14: 111.3
C7-S8-C9: 91.9

O[C@H](c1ccccc1)[C@H]1CC[C@H]2CNCCS[C@H]2C1:

bond: length (Å)
O1-C2: 1.421
C2-C3: 1.512
C3:C4: 1.395
C4:C5: 1.389
C5:C6: 1.391
C6:C7: 1.390
C7:C8: 1.392
C2-C9: 1.529
C9-C10: 1.537
C10-C11: 1.533
C11-C12: 1.524
C12-C13: 1.527
C13-N14: 1.457
N14-C15: 1.450
C15-C16: 1.525
C16-S17: 1.806
S17-C18: 1.814
C18-C19: 1.537
C8:C3: 1.393
C19-C9: 1.524
C18-C12: 1.545

angle: value (degrees)
O1-C2-C3: 112.4
O1-C2-C9: 107.3
C3-C2-C9: 112.3
C2-C3-C4: 119.4
C2-C3-C8: 121.6
C4-C3-C8: 119.0
C3-C4-C5: 120.7
C4-C5-C6: 120.0
C5-C6-C7: 119.6
C6-C7-C8: 120.3
C7-C8-C3: 120.4
C2-C9-C10: 110.9
C2-C9-C19: 112.9
C10-C9-C19: 109.7